# Calculated reaction energies (isolated molecules, 298.15 K, from a machine-learned potential, ±4 kJ/mol)

reaction: type | ΔH (kJ/mol) | ΔG (kJ/mol)
COC(Br)(NC(=O)c1nnon1)c1cnnnc1CO + N → COC(N)(NC(=O)c1nnon1)c1cnnnc1CO + Br: exchange of bromine for amino | -18 | -15